# Conformers (calculated, gas phase, atoms numbered as in the SMILES, hydrogens last, from a machine-learned potential, ±0.4 kJ/mol)

## Cc1ccc([C@@H]2CC[C@@H](B(O)O)CC2)cc1

| conformer | shape | ΔE (kJ/mol) |
| --- | --- | --- |
| 1 | C4-C5-C6-C7 -122°; C8-C9-B10-O11 -53°; C9-B10-O11-H28 180°; C9-B10-O12-H29 0°; C5 on C6 equatorial; B10 on C9 equatorial | 0.0 |
| 2 | C4-C5-C6-C7 -121°; C8-C9-B10-O11 -99°; C9-B10-O11-H28 -2°; C9-B10-O12-H29 -178°; C5 on C6 equatorial; B10 on C9 equatorial | 2.2 |
| 3 | C4-C5-C6-C7 -123°; C8-C9-B10-O11 -54°; C9-B10-O11-H28 1°; C9-B10-O12-H29 0°; C5 on C6 equatorial; B10 on C9 equatorial | 9.3 |

## Cc1ccc([C@@H]2CC[C@@H](C(C)C)CC2)cc1

| conformer | shape | ΔE (kJ/mol) |
| --- | --- | --- |
| 1 | C4-C5-C6-C7 -119°; C8-C9-C10-C11 -180°; C5 on C6 equatorial; C10 on C9 equatorial | 0.0 |
| 2 | C4-C5-C6-C7 55°; C8-C9-C10-C11 176° | 28.3 |
| 3 | C4-C5-C6-C7 -129°; C8-C9-C10-C11 69° | 29.0 |
| 4 | C4-C5-C6-C7 63°; C8-C9-C10-C11 -163° | 29.2 |
| 5 | C4-C5-C6-C7 -95°; C8-C9-C10-C11 -63° | 31.6 |

## Cc1ccc([C@@H]2CC[C@H](CC(=O)O)CC2)cc1

| conformer | shape | ΔE (kJ/mol) |
| --- | --- | --- |
| 1 | C4-C5-C6-C7 -115°; C8-C9-C10-C11 166°; C9-C10-C11-O12 -14°; C10-C11-O13-H31 178°; C5 on C6 equatorial; C10 on C9 axial | 0.0 |
| 2 | C4-C5-C6-C7 -3°; C8-C9-C10-C11 58°; C9-C10-C11-O12 -116°; C10-C11-O13-H31 -179°; C5 on C6 axial; C10 on C9 equatorial | 5.2 |
| 3 | C4-C5-C6-C7 -118°; C8-C9-C10-C11 169°; C9-C10-C11-O12 -20°; C10-C11-O13-H31 178°; C5 on C6 axial; C10 on C9 equatorial | 9.9 |
| 4 | C4-C5-C6-C7 -117°; C8-C9-C10-C11 58°; C9-C10-C11-O12 -116°; C10-C11-O13-H31 -179°; C5 on C6 axial; C10 on C9 equatorial | 11.7 |
| 5 | C4-C5-C6-C7 62°; C8-C9-C10-C11 59°; C9-C10-C11-O12 -116°; C10-C11-O13-H31 -179°; C5 on C6 axial; C10 on C9 equatorial | 11.7 |

## Cc1ccc([C@@H]2CC[C@H](CCl)CC2)cc1

| conformer | shape | ΔE (kJ/mol) |
| --- | --- | --- |
| 1 | C4-C5-C6-C7 -116°; C8-C9-C10-Cl11 172°; C5 on C6 equatorial; C10 on C9 axial | 0.0 |
| 2 | C4-C5-C6-C7 64°; C8-C9-C10-Cl11 -63°; C5 on C6 axial; C10 on C9 equatorial | 9.0 |
| 3 | C4-C5-C6-C7 -110°; C8-C9-C10-Cl11 173°; C5 on C6 axial; C10 on C9 equatorial | 10.3 |
| 4 | C4-C5-C6-C7 -117°; C8-C9-C10-Cl11 -65°; C5 on C6 equatorial; C10 on C9 axial | 11.6 |
| 5 | C4-C5-C6-C7 -110°; C8-C9-C10-Cl11 67° | 18.9 |

## Cc1ccc([C@@H]2CC[C@@H](S(C)(=O)=O)CC2)cc1

| conformer | shape | ΔE (kJ/mol) |
| --- | --- | --- |
| 1 | C4-C5-C6-C7 -117°; C8-C9-S10-C11 -62°; C5 on C6 equatorial; S10 on C9 equatorial | 0.0 |
| 2 | C4-C5-C6-C7 -118°; C8-C9-S10-C11 64°; C5 on C6 equatorial; S10 on C9 equatorial | 1.0 |
| 3 | C4-C5-C6-C7 -143°; C8-C9-S10-C11 -178° | 24.9 |
| 4 | C4-C5-C6-C7 -91°; C8-C9-S10-C11 -168° | 26.3 |
| 5 | C4-C5-C6-C7 -120°; C8-C9-S10-C11 58° | 29.7 |

## Cl[C@@H]1CC[C@H](Br)CC1

| conformer | shape | ΔE (kJ/mol) |
| --- | --- | --- |
| 1 | Cl1 on C2 axial; Br6 on C5 equatorial | 0.0 |
| 2 | differs in other angles | 28.9 |